# Conformers of NC(=O)[C@@H]1CC[C@]23CCN[C@@H]2N(/C=N/O)CS[C@H]3C1, calculated (gas phase, atoms numbered as in the SMILES, hydrogens last, ±0.1 kcal/mol)

conformer: shape, energy above the lowest (kcal/mol)
1: H20-N1-C2-O3 1°; N1-C2-C4-C5 -164°; C11-N12-C13-N14 153°; C13-N14-O15-H34 -179°; C2 on C4 axial; C8 on C7 axial; C11 on C7 equatorial; S17 on C18 equatorial, 0.00
2: H20-N1-C2-O3 -180°; N1-C2-C4-C5 -71°; C11-N12-C13-N14 17°; C13-N14-O15-H34 -175°; C2 on C4 axial; C8 on C7 axial; C11 on C7 equatorial; S17 on C18 equatorial, 0.50
3: H20-N1-C2-O3 174°; N1-C2-C4-C5 -100°; C11-N12-C13-N14 -159°; C13-N14-O15-H34 179°, 0.57
4: H20-N1-C2-O3 -175°; N1-C2-C4-C5 -95°; C11-N12-C13-N14 -159°; C13-N14-O15-H34 179°, 0.58
5: H20-N1-C2-O3 -176°; N1-C2-C4-C5 -24°; C11-N12-C13-N14 153°; C13-N14-O15-H34 177°; C2 on C4 axial; C8 on C7 axial; C11 on C7 equatorial; S17 on C18 equatorial, 1.22